**Electron affinities of radicals (computed, isolated molecules, 298.15 K, ±0.02 eV)**

| radical | anion | electron affinity (eV) |
| --- | --- | --- |
| COCO[CH]C(C)=O | COCO[CH-]C(C)=O | 1.581 |
| COCO[CH]C(=O)O | COCO[CH-]C(=O)O | 1.587 |
| [CH2]C(=O)COCOC | [CH2-]C(=O)COCOC | 2.010 |
| COCOCC([O])=O | COCOCC(=O)[O-] | 3.685 |